# Computed bonds broken and formed (isolated molecules, 298.15 K, bond dissociation enthalpies in kcal/mol, machine-learned potential, ±0.6 kcal/mol)

CC1CC=CCC1 + methane (C) → CC1(C)CC=CCC1 + hydrogen ([H][H])
Broken: C-H in CC1CC=CCC1 97.1, C-H in methane (C) 104.7
Formed: C-C in CC1(C)CC=CCC1 87.5, H-H in hydrogen ([H][H]) 104.1
ΔH = 201.8 - 191.6 = 10.2 kcal/mol

CC(C)(CCO)c1cccc(F)n1 + hydrogen peroxide (OO) → Oc1cccc(F)n1 + CC(C)(O)CCO
Broken: C-C in CC(C)(CCO)c1cccc(F)n1 97.7, O-O in hydrogen peroxide (OO) 50.1
Formed: C-O in Oc1cccc(F)n1 115.9, C-O in CC(C)(O)CCO 97.7
ΔH = 147.8 - 213.6 = -65.8 kcal/mol

C=CS(=O)(=O)CCc1ccncc1 + ammonia (N) → C=CS(N)(=O)=O + CCc1ccncc1
Broken: S-C in C=CS(=O)(=O)CCc1ccncc1 72.6, N-H in ammonia (N) 107.2
Formed: S-N in C=CS(N)(=O)=O 77.8, C-H in CCc1ccncc1 101.9
ΔH = 179.8 - 179.7 = 0.1 kcal/mol